# Isomers, calculated (isolated molecules, 298.15 K, ±0.3 kcal/mol)

## C8H13NO2

| isomer | ΔH relative to the lowest isomer listed (kcal/mol) |
| --- | --- |
| CC(=O)N/C(=C\CO)C1CC1 | 0.0 |
| C=CCC(CC#N)(OC)OC | 12.0 |

## C3H3NO3

| isomer | ΔH relative to the lowest isomer listed (kcal/mol) |
| --- | --- |
| O=C=NCC(=O)O | 0.0 |
| N#CCOC(=O)O | 10.2 |
| NC(=O)C(=O)C=O | 20.6 |
| O=C1C[C@H]1[N+](=O)[O-] | 116.8 |
| C#CCO[N+](=O)[O-] | 146.1 |

## C16H21NO

| isomer | ΔH relative to the lowest isomer listed (kcal/mol) |
| --- | --- |
| C[C@H]1CC[C@H]2NCC[C@@]2(C(=O)c2ccccc2)C1 | 0.0 |
| C[C@H]1CC[C@@H]2NCC[C@]2(C(=O)c2ccccc2)C1 | 1.6 |
| C[C@H]1CC[C@@H]2NCC[C@@]2(C(=O)c2ccccc2)C1 | 2.9 |
| C[C@H]1CC[C@H]2NCC[C@]2(C(=O)c2ccccc2)C1 | 7.6 |

## C2H3F3N2S

| isomer | ΔH relative to the lowest isomer listed (kcal/mol) |
| --- | --- |
| NC(=S)NC(F)(F)F | 0.0 |
| FNC(=S)NC(F)F | 60.3 |